**Tautomeric equilibria (calculated, gas phase, 298.15 K, ±0.009 to 0.02 eV)**

tautomer A	tautomer B	ΔH (A to B) (eV)	ΔG (A to B) (eV)
N=CC=C(N)O	NC=CC(N)=O	-0.523	-0.587
N=CCC(=N)O	NC=CC(N)=O	-0.848	-0.871
N=CCC(N)=O	NC=CC(N)=O	-0.277	-0.291
N=C(O)C=CN	NC=CC(N)=O	-0.619	-0.648
N=CCC1CCC1	NC=CC1CCC1	0.069	0.060
N=CCCl	NC=CCl	-0.055	-0.055
N=CCF	NC=CF	0.025	0.020
N=CCc1cccs1	NC=Cc1cccs1	-0.134	-0.125
C#CCCN(C)C=CC(=C)O	C#CCCN(C)C=CC(C)=O	-0.593	-0.621
C=CC=CN(C)CCC(=C)O	C=CC=CN(C)CCC(C)=O	-0.490	-0.529
C=CC=CN(C)CC=C(C)O	C=CC=CN(C)CCC(C)=O	-0.313	-0.360
C=CN(C)CC(=C)O	C=CN(C)CC(C)=O	-0.405	-0.437
C=CN(C)C=C(C)O	C=CN(C)CC(C)=O	-0.271	-0.280